Calculated positions (pm) and forces (nN, ±0.014), one bond to hydrogen stretched or pressed. Atoms in the order of the SMILES, hydrogens last

molecule         bond    relaxed length (pm)  length (pm)  force on H, away from its neighbour (nN)  energy above the relaxed shape (zJ)
C/N=C\C=C\N(C)C  C7–H15  108.9                119.6        -4.222                                    25

**C/N=C\C=C\N(C)C**

atom  x (pm)  y (pm)  z (pm)  Fx (nN)  Fy (nN)  Fz (nN)
C1    -162.0  252.2   -177.9  -0.065   0.022    -0.020
N2    -253.6  169.5   -100.6  0.023    0.009    -0.009
C3    -202.9  71.4    -35.8   0.002    0.019    -0.011
C4    -63.8   30.9    -27.5   -0.034   0.002    -0.007
C5    -31.0   -77.1   47.1    0.013    -0.062   0.037
N6    92.4    -133.9  60.7    0.159    -0.084   0.075
C7    118.9   -209.6  181.2   2.725    -2.419   -0.732
C8    205.6   -64.5   4.0     0.062    -0.013   -0.034
H9    -107.3  193.7   -252.2  0.011    -0.004   -0.003
H10   -89.0   302.1   -113.6  0.014    0.000    0.007
H11   -219.0  328.7   -230.1  0.028    -0.026   0.021
H12   -273.0  10.6    21.2    -0.013   -0.019   0.016
H13   11.4    86.7    -81.1   0.022    0.015    -0.007
H14   -109.3  -128.8  101.5   -0.025   -0.010   0.000
H15   206.0   -289.0  160.6   -3.078   2.790    0.755
H16   149.3   -145.3  264.5   0.138    -0.125   -0.073
H17   29.1    -263.6  210.3   0.075    -0.112   -0.032
H18   188.0   -45.2   -101.7  -0.015   0.002    0.000
H19   224.4   31.2    54.1    -0.004   0.001    0.008
H20   294.0   -127.2  13.4    -0.043   0.015    0.007